## Conformers of CP(C)[C@@H](N)CO, computed (gas phase, atoms numbered as in the SMILES, hydrogens last, ±0.1 kcal/mol)

conformer: shape, ΔE (kcal/mol)
1: C1-P2-C4-N5 171°; P2-C4-N5-H15 45°; P2-C4-C6-O7 -179°; C4-C6-O7-H19 41°; hydrogen bond O7-H···N5 2.20 Å, 0.00
2: C1-P2-C4-N5 -79°; P2-C4-N5-H15 -62°; P2-C4-C6-O7 174°; C4-C6-O7-H19 42°; hydrogen bond O7-H···N5 2.23 Å, 1.46
3: C1-P2-C4-N5 61°; P2-C4-N5-H15 74°; P2-C4-C6-O7 60°; C4-C6-O7-H19 -52°, 1.79
4: C1-P2-C4-N5 51°; P2-C4-N5-H15 -72°; P2-C4-C6-O7 173°; C4-C6-O7-H19 171°, 1.91
5: C1-P2-C4-N5 171°; P2-C4-N5-H15 177°; P2-C4-C6-O7 -179°; C4-C6-O7-H19 177°, 2.08